**Conformers (computed, isolated molecules, atoms numbered as in the SMILES, hydrogens last, ±0.1 kcal/mol)**

COCC=C=CCC(C)=O

| conformer | shape | ΔE (kcal/mol) |
| --- | --- | --- |
| 1 | C1-O2-C3-C4 70°; O2-C3-C4-C5 -122°; C5-C6-C7-C8 132°; C6-C7-C8-C9 -172° | 0.00 |
| 2 | C1-O2-C3-C4 -71°; O2-C3-C4-C5 121°; C5-C6-C7-C8 133°; C6-C7-C8-C9 -170° | 0.02 |
| 3 | C1-O2-C3-C4 70°; O2-C3-C4-C5 -121°; C5-C6-C7-C8 -132°; C6-C7-C8-C9 167° | 0.09 |
| 4 | C1-O2-C3-C4 -179°; O2-C3-C4-C5 -124°; C5-C6-C7-C8 -129°; C6-C7-C8-C9 169° | 0.43 |
| 5 | C1-O2-C3-C4 -177°; O2-C3-C4-C5 -123°; C5-C6-C7-C8 131°; C6-C7-C8-C9 -166° | 0.54 |

COCC=C=CCCl

| conformer | shape | ΔE (kcal/mol) |
| --- | --- | --- |
| 1 | C1-O2-C3-C4 71°; O2-C3-C4-C5 -119°; C5-C6-C7-Cl8 -115° | 0.00 |
| 2 | C1-O2-C3-C4 -177°; O2-C3-C4-C5 -126°; C5-C6-C7-Cl8 115° | 0.63 |
| 3 | C1-O2-C3-C4 -177°; O2-C3-C4-C5 -124°; C5-C6-C7-Cl8 118° | 0.69 |

COCC=C=CCF

| conformer | shape | ΔE (kcal/mol) |
| --- | --- | --- |
| 1 | C1-O2-C3-C4 72°; O2-C3-C4-C5 -120°; C5-C6-C7-F8 -118° | 0.00 |
| 2 | C1-O2-C3-C4 72°; O2-C3-C4-C5 -120°; C5-C6-C7-F8 120° | 0.06 |
| 3 | C1-O2-C3-C4 -178°; O2-C3-C4-C5 -125°; C5-C6-C7-F8 -119° | 0.52 |

COCC=C=CCN

| conformer | shape | ΔE (kcal/mol) |
| --- | --- | --- |
| 1 | C1-O2-C3-C4 70°; O2-C3-C4-C5 -124°; C5-C6-C7-N8 -2°; C6-C7-N8-H18 56° | 0.00 |
| 2 | C1-O2-C3-C4 -70°; O2-C3-C4-C5 123°; C5-C6-C7-N8 0°; C6-C7-N8-H18 57° | 0.17 |
| 3 | C1-O2-C3-C4 -176°; O2-C3-C4-C5 -122°; C5-C6-C7-N8 0°; C6-C7-N8-H18 -58° | 0.46 |
| 4 | C1-O2-C3-C4 -71°; O2-C3-C4-C5 120°; C5-C6-C7-N8 -121°; C6-C7-N8-H18 67° | 0.66 |
| 5 | C1-O2-C3-C4 178°; O2-C3-C4-C5 124°; C5-C6-C7-N8 -123°; C6-C7-N8-H18 67° | 1.22 |

COCC=C=CCc1ccccc1

| conformer | shape | ΔE (kcal/mol) |
| --- | --- | --- |
| 1 | C1-O2-C3-C4 69°; O2-C3-C4-C5 -122°; C5-C6-C7-C8 -5°; C6-C7-C8-C9 -100° | 0.00 |
| 2 | C1-O2-C3-C4 70°; O2-C3-C4-C5 -118°; C5-C6-C7-C8 117°; C6-C7-C8-C9 -75° | 1.62 |
| 3 | C1-O2-C3-C4 70°; O2-C3-C4-C5 -122°; C5-C6-C7-C8 117°; C6-C7-C8-C9 -79° | 1.73 |
| 4 | C1-O2-C3-C4 70°; O2-C3-C4-C5 -118°; C5-C6-C7-C8 -119°; C6-C7-C8-C9 -104° | 1.77 |
| 5 | C1-O2-C3-C4 -177°; O2-C3-C4-C5 -120°; C5-C6-C7-C8 -113°; C6-C7-C8-C9 -99° | 2.14 |

COCC=C=CN(C)C

| conformer | shape | ΔE (kcal/mol) |
| --- | --- | --- |
| 1 | C1-O2-C3-C4 69°; O2-C3-C4-C5 -123°; C5-C6-N7-C8 -140° | 0.00 |
| 2 | C1-O2-C3-C4 -71°; O2-C3-C4-C5 123°; C5-C6-N7-C8 -140° | 0.25 |
| 3 | C1-O2-C3-C4 70°; O2-C3-C4-C5 -124°; C5-C6-N7-C8 -7° | 0.27 |
| 4 | C1-O2-C3-C4 177°; O2-C3-C4-C5 124°; C5-C6-N7-C8 -7° | 0.65 |
| 5 | C1-O2-C3-C4 -178°; O2-C3-C4-C5 -131°; C5-C6-N7-C8 -8° | 0.91 |